Calculated bond strengths (isolated molecules, 298.15 K, from a machine-learned potential, ±0.4 kcal/mol):

**CP(C)C[SiH2]CF**

bond,radicals formed,bond dissociation enthalpy (kcal/mol)
C-P,[CH3] + C[P]C[SiH2]CF,73.4
C-P,C[P]C + [CH2][SiH2]CF,73.4
C-Si,[CH2]P(C)C + FC[SiH2],85.7
C-Si,CP(C)C[SiH2] + [CH2]F,84.0
C-F,[CH2][SiH2]CP(C)C + [F],104.4
C-H,[CH2]P(C)C[SiH2]CF + [H],97.4
C-H,CP(C)[CH][SiH2]CF + [H],92.5
Si-H,CP(C)C[SiH]CF + [H],92.8
C-H,CP(C)C[SiH2][CH]F + [H],95.2

**Cc1nc(CO)cs1**

bond,radicals formed,bond dissociation enthalpy (kcal/mol)
C-C,[CH3] + OCc1cs[c]n1,104.9
C-C,Cc1n[c]cs1 + [CH2]O,103.0
C-O,[CH2]c1csc(C)n1 + [OH],82.2
C-H,[CH2]c1nc(CO)cs1 + [H],88.9
C-H,Cc1nc([CH]O)cs1 + [H],81.6
O-H,Cc1nc(C[O])cs1 + [H],105.6
C-H,Cc1nc(CO)[c]s1 + [H],118.7

**OCCSCCCl**

bond,radicals formed,bond dissociation enthalpy (kcal/mol)
C-O,[OH] + [CH2]CSCCCl,94.6
C-C,[CH2]O + [CH2]SCCCl,80.4
C-S,[CH2]CO + [S]CCCl,75.3
C-S,OCC[S] + [CH2]CCl,73.2
C-C,[CH2]SCCO + [CH2]Cl,81.0
C-Cl,[CH2]CSCCO + [Cl],83.6
O-H,[O]CCSCCCl + [H],107.0
C-H,O[CH]CSCCCl + [H],94.5
C-H,OC[CH]SCCCl + [H],95.4
C-H,OCCS[CH]CCl + [H],91.0
C-H,OCCSC[CH]Cl + [H],97.2

**CCc1nc(Br)co1**

bond,radicals formed,bond dissociation enthalpy (kcal/mol)
C-C,[CH3] + [CH2]c1nc(Br)co1,78.2
C-C,[CH2]C + Brc1co[c]n1,113.6
C-Br,CCc1n[c]co1 + [Br],85.4
C-H,[CH2]Cc1nc(Br)co1 + [H],102.8
C-H,C[CH]c1nc(Br)co1 + [H],86.7
C-H,CCc1nc(Br)[c]o1 + [H],122.8